Calculated positions (bohr), a molecule relaxed and distorted. Atoms in the order of the SMILES, hydrogens last

O=CCC(CO)CO:

Relaxed:
{"atoms": ["O", "C", "C", "C", "C", "O", "C", "O", "H", "H", "H", "H", "H", "H", "H", "H", "H", "H"],
 "positions": [[1.125, -1.025, -4.305], [0.474, -2.432, -2.615], [1.459, -2.226, 0.055], [0.496, 0.055, 1.573], [1.354, 2.616, 0.547], [0.082, 3.381, -1.691], [-2.364, -0.054, 1.878], [-3.615, -0.269, -0.479], [-0.825, -4.0, -3.025], [0.971, -3.955, 1.068], [3.515, -2.123, -0.081], [1.329, -0.102, 3.461], [0.923, 4.056, 1.954], [3.399, 2.611, 0.253], [0.739, 2.357, -3.052], [-2.898, -1.72, 2.964], [-3.019, 1.613, 2.912], [-3.146, 1.221, -1.422]]}

0.0148 hartree higher:
{"atoms": ["O", "C", "C", "C", "C", "O", "C", "O", "H", "H", "H", "H", "H", "H", "H", "H", "H", "H"],
 "positions": [[1.186, -1.03, -4.252], [0.479, -2.523, -2.576], [1.464, -2.252, 0.091], [0.48, 0.046, 1.595], [1.375, 2.655, 0.578], [0.062, 3.383, -1.629], [-2.374, -0.025, 1.982], [-3.57, -0.268, -0.482], [-0.882, -4.057, -3.05], [0.935, -3.945, 1.019], [3.528, -2.103, -0.083], [1.349, -0.1, 3.407], [0.971, 4.03, 2.036], [3.333, 2.64, 0.247], [0.868, 2.355, -3.025], [-2.869, -1.73, 2.981], [-3.034, 1.627, 2.943], [-3.2, 1.128, -1.377]]}